Computed conformers of CC(=O)n1nc(CO)c(/N=C/c2cnccn2)n1 (gas phase, atoms numbered as in the SMILES, hydrogens last, machine-learned potential, ±0.1 kcal/mol)

{"conformer": "1", "shape": "C1-C2-N4-N5 2°; N5-C6-C7-O8 137°; C6-C7-O8-H24 50°; C6-C9-N10-C11 -164°; N10-C11-C12-C13 5°; hydrogen bond O8-H···N10 2.22 Å", "energy_above_the_lowest_kcal_per_mol": 0.00}
{"conformer": "2", "shape": "C1-C2-N4-N5 179°; N5-C6-C7-O8 -135°; C6-C7-O8-H24 -52°; C6-C9-N10-C11 169°; N10-C11-C12-C13 0°; hydrogen bond O8-H···N10 2.25 Å", "energy_above_the_lowest_kcal_per_mol": 0.49}
{"conformer": "3", "shape": "C1-C2-N4-N5 -179°; N5-C6-C7-O8 9°; C6-C7-O8-H24 -16°; C6-C9-N10-C11 164°; N10-C11-C12-C13 -1°; hydrogen bond O8-H···N5 2.17 Å", "energy_above_the_lowest_kcal_per_mol": 1.07}
{"conformer": "4", "shape": "C1-C2-N4-N5 1°; N5-C6-C7-O8 -10°; C6-C7-O8-H24 22°; C6-C9-N10-C11 -167°; N10-C11-C12-C13 2°; hydrogen bond O8-H···N5 2.21 Å", "energy_above_the_lowest_kcal_per_mol": 1.23}
{"conformer": "5", "shape": "C1-C2-N4-N5 -1°; N5-C6-C7-O8 139°; C6-C7-O8-H24 54°; C6-C9-N10-C11 180°; N10-C11-C12-C13 179°; hydrogen bond O8-H···N10 2.19 Å", "energy_above_the_lowest_kcal_per_mol": 1.90}